Effects of one substituent, computed (gas phase, 298.15 K, ±2 kJ/mol):

**Bond dissociation enthalpy**

{"substituent": "2-hydroxyethyl", "molecule": "OCCCC=C=CC1CCC1", "product": "[CH2]CCO + [CH]=C=CC1CCC1", "bond_dissociation_enthalpy_kj_per_mol": 330}
{"substituent": "tert-butyl", "molecule": "CC(C)(C)CC=C=CC1CCC1", "product": "[CH2]C(C)(C)C + [CH]=C=CC1CCC1", "bond_dissociation_enthalpy_kj_per_mol": 332}
{"substituent": "4-methoxyphenyl", "molecule": "COc1ccc(CC=C=CC2CCC2)cc1", "product": "[CH2]c1ccc(OC)cc1 + [CH]=C=CC1CCC1", "bond_dissociation_enthalpy_kj_per_mol": 284}
{"substituent": "dimethylphosphino", "molecule": "CP(C)CC=C=CC1CCC1", "product": "[CH2]P(C)C + [CH]=C=CC1CCC1", "bond_dissociation_enthalpy_kj_per_mol": 311}
{"substituent": "hydroxymethyl", "molecule": "OCCC=C=CC1CCC1", "product": "[CH2]CO + [CH]=C=CC1CCC1", "bond_dissociation_enthalpy_kj_per_mol": 335}
{"substituent": "methoxy", "molecule": "COCC=C=CC1CCC1", "product": "[CH2]OC + [CH]=C=CC1CCC1", "bond_dissociation_enthalpy_kj_per_mol": 315}
{"substituent": "H", "molecule": "CC=C=CC1CCC1", "product": "[CH3] + [CH]=C=CC1CCC1", "bond_dissociation_enthalpy_kj_per_mol": 330}

**Hydrogenation of the C=O bond with [H][H]**

{"substituent": "fluoromethyl", "molecule": "O=C(CF)COc1ccccc1", "product": "OC(CF)COc1ccccc1", "reaction_enthalpy_kj_per_mol": -87}
{"substituent": "phenyl", "molecule": "O=C(COc1ccccc1)c1ccccc1", "product": "OC(COc1ccccc1)c1ccccc1", "reaction_enthalpy_kj_per_mol": -69}
{"substituent": "carboxy", "molecule": "O=C(O)C(=O)COc1ccccc1", "product": "O=C(O)C(O)COc1ccccc1", "reaction_enthalpy_kj_per_mol": -97}
{"substituent": "vinyl", "molecule": "C=CC(=O)COc1ccccc1", "product": "C=CC(O)COc1ccccc1", "reaction_enthalpy_kj_per_mol": -68}
{"substituent": "H", "molecule": "O=CCOc1ccccc1", "product": "OCCOc1ccccc1", "reaction_enthalpy_kj_per_mol": -87}
{"substituent": "trifluoromethyl", "molecule": "O=C(COc1ccccc1)C(F)(F)F", "product": "OC(COc1ccccc1)C(F)(F)F", "reaction_enthalpy_kj_per_mol": -108}

**Proton affinity**

{"substituent": "cyano", "molecule": "N#CCOc1cccc(C(N)=O)c1", "product": "N#CC[OH+]c1cccc(C(N)=O)c1", "proton_affinity_kj_per_mol": 729}
{"substituent": "methylthio", "molecule": "CSCOc1cccc(C(N)=O)c1", "product": "CSC[OH+]c1cccc(C(N)=O)c1", "proton_affinity_kj_per_mol": 802}
{"substituent": "chloro", "molecule": "NC(=O)c1cccc(OCCl)c1", "product": "NC(=O)c1cccc([OH+]CCl)c1", "proton_affinity_kj_per_mol": 749}
{"substituent": "trifluoromethyl", "molecule": "NC(=O)c1cccc(OCC(F)(F)F)c1", "product": "NC(=O)c1cccc([OH+]CC(F)(F)F)c1", "proton_affinity_kj_per_mol": 741}
{"substituent": "fluoro", "molecule": "NC(=O)c1cccc(OCF)c1", "product": "NC(=O)c1cccc([OH+]CF)c1", "proton_affinity_kj_per_mol": 745}
{"substituent": "carboxy", "molecule": "NC(=O)c1cccc(OCC(=O)O)c1", "product": "NC(=O)c1cccc([OH+]CC(=O)O)c1", "proton_affinity_kj_per_mol": 802}
{"substituent": "vinyl", "molecule": "C=CCOc1cccc(C(N)=O)c1", "product": "C=CC[OH+]c1cccc(C(N)=O)c1", "proton_affinity_kj_per_mol": 803}
{"substituent": "methylsulfonyl", "molecule": "CS(=O)(=O)COc1cccc(C(N)=O)c1", "product": "CS(=O)(=O)C[OH+]c1cccc(C(N)=O)c1", "proton_affinity_kj_per_mol": 777}